Heats of reaction (calculated, isolated molecules, 298.15 K, ±0.02 to 0.05 eV)

reaction: ΔH (eV)
CC(=O)F + CCC=O (propanal) -> CCC(=O)C(=O)F + C (methane): 0.052
CCC(O)C(=O)F -> CCC(=O)C(=O)F + [H][H] (hydrogen): 0.939
CCC(O)(C#N)C(=O)F -> CCC(=O)C(=O)F + C#N (hydrogen cyanide): 0.535
O=C(F)C(=O)CCCl + Cl (hydrogen chloride) -> CCC(=O)C(=O)F + ClCl (chlorine): 1.144
CC (ethane) + CCC#CCC(C)(C)C -> CCCC#CCC(C)(C)C + C (methane): -0.142
CC(C)(C)CC#CCCCCl + Cl (hydrogen chloride) -> CCCC#CCC(C)(C)C + ClCl (chlorine): 1.254
CC(Cl)CC#CCC(C)(C)C + Cl (hydrogen chloride) -> CCCC#CCC(C)(C)C + ClCl (chlorine): 1.373
C#CCCC + CCC(C)(C)C -> CCCC#CCC(C)(C)C + C (methane): -0.365
CNS(=O)(=O)c1c(C=NO)nnn1C(C)O -> CNS(=O)(=O)c1c(C=NO)nnn1C(C)=O + [H][H] (hydrogen): 0.762
CNS(=O)(=O)c1c(C=NO)nnn1C(C)(O)O -> CNS(=O)(=O)c1c(C=NO)nnn1C(C)=O + O (water): 0.150
CNS(=O)(=O)c1c(C=NO)nnn1C(C)(O)OC -> CNS(=O)(=O)c1c(C=NO)nnn1C(C)=O + CO (methanol): 0.235
CC(=O)n1nnc(C=NO)c1S(=O)(=O)NCCl + Cl (hydrogen chloride) -> CNS(=O)(=O)c1c(C=NO)nnn1C(C)=O + ClCl (chlorine): 1.121
CC(C)(C)CNC(=O)C(N)N + Br (hydrogen bromide) -> CC(C)(C)CNC(=O)C(N)Br + N (ammonia): -0.089
CC(C)(C)CNC(=O)C(N)Cl + Br (hydrogen bromide) -> CC(C)(C)CNC(=O)C(N)Br + Cl (hydrogen chloride): -0.090
CC(C)(C)CNC(=O)C(N)(Cl)Br + Cl (hydrogen chloride) -> CC(C)(C)CNC(=O)C(N)Br + ClCl (chlorine): 1.123
CC(C)(C)CN + NC(Br)C(=O)O -> CC(C)(C)CNC(=O)C(N)Br + O (water): -0.430
CS(=O)(=O)CC=CC(=O)CCc1ccccc1[N+](=O)[O-] + O (water) -> CS(=O)(=O)CC=CC(=O)CCc1ccccc1 + O[N+](=O)[O-] (nitric acid): 1.162
CS(=O)(=O)CCC(Br)C(=O)CCc1ccccc1 -> CS(=O)(=O)CC=CC(=O)CCc1ccccc1 + Br (hydrogen bromide): 0.648
CC=CCS(C)(=O)=O + O=CCCc1ccccc1 -> CS(=O)(=O)CC=CC(=O)CCc1ccccc1 + C (methane): -0.486
CCCc1ccccc1 + CS(=O)(=O)CC=CC=O -> CS(=O)(=O)CC=CC(=O)CCc1ccccc1 + C (methane): -0.482